Electron affinities of radicals, computed (isolated molecules, 298.15 K, ±0.5 kcal/mol)

radical,anion,electron affinity (kcal/mol)
[CH2]S(=O)(=O)C=CC(=O)O,[CH2-]S(=O)(=O)C=CC(=O)O,70.4
CS(=O)(=O)C=CC([O])=O,CS(=O)(=O)C=CC(=O)[O-],95.3